# Electron affinities of radicals (computed, isolated molecules, 298.15 K, ±2 kJ/mol)

| radical | anion | electron affinity (kJ/mol) |
| --- | --- | --- |
| COC(=O)C1=C[N]c2cc(OC)ccc21 | COC(=O)c1c[n-]c2cc(OC)ccc12 | 278.2 |
| [CH2]C(=O)OC(O)C(=O)OCS(C)(=O)=O | [CH2-]C(=O)OC(O)C(=O)OCS(C)(=O)=O | 277.3 |
| CC(=O)O[C](O)C(=O)OCS(C)(=O)=O | CC(=O)O[C-](O)C(=O)OCS(C)(=O)=O | 198.6 |
| CC(=O)OC(O)C(=O)O[CH]S(C)(=O)=O | CC(=O)OC(O)C(=O)O[CH-]S(C)(=O)=O | 247.8 |
| [CH2]S(=O)(=O)COC(=O)C(O)OC(C)=O | [CH2-]S(=O)(=O)COC(=O)C(O)OC(C)=O | 276.3 |
| CO[C](O)C(=O)OCC=O | CO[C-](O)C(=O)OCC=O | 139.3 |
| COC([O])C(=O)OCC=O | COC([O-])C(=O)OCC=O | 297.9 |
| COC(O)C(=O)O[CH]C=O | COC(O)C(=O)O[CH-]C=O | 215.8 |
| C1CCC2C[N]CCCC2C1 | C1CCC2C[N-]CCCC2C1 | 82.1 |